## Bonds broken and formed, calculated (gas phase, 298.15 K, bond dissociation enthalpies in kcal/mol, ±0.5 kcal/mol)

CC(=O)NCOC(=O)CBr + hydrogen ([H][H]) → CC(=O)NCOC=O + bromomethane (CBr): ΔH -6.2 kcal/mol
  broken: C-C in CC(=O)NCOC(=O)CBr 89.7, H-H in hydrogen ([H][H]) 104.1
  formed: C-H in CC(=O)NCOC=O 99.4, C-H in bromomethane (CBr) 100.6